Tautomers (computed, isolated molecules, 298.15 K, from a machine-learned potential, ±1.4 kJ/mol)

| tautomer A | tautomer B | ΔH (A to B) (kJ/mol) | ΔG (A to B) (kJ/mol) |
| --- | --- | --- | --- |
| CCC(=O)C=CO | CC=C(O)CC=O | 56.0 | 53.0 |
| CCC(=O)C=CO | CCC(O)=CC=O | 3.3 | 4.0 |
| CCC(=O)C=CO | CC=C(O)C=CO | 68.8 | 65.5 |
| CCC(=O)C=CO | CCC(=O)CC=O | 19.1 | 14.0 |